Heats of reaction, computed (isolated molecules, 298.15 K, machine-learned potential, ±0.6 kcal/mol)

| reaction | type | reaction enthalpy (kcal/mol) | Gibbs energy of reaction (kcal/mol) |
| --- | --- | --- | --- |
| C=CCN=CCF + Br (hydrogen bromide) → CC(Br)CN=CCF | addition of hydrogen bromide to the C=C bond | -20.7 | -9.7 |
| C=CCN=CCF + ClCl (chlorine) → C=CC(Cl)N=CCF + Cl (hydrogen chloride) | chlorination of a saturated carbon | -29.6 | -29.0 |
| CC(=O)NC1CCCC(F)O1 + O (water) → CC(=O)O (acetic acid) + NC1CCCC(F)O1 | hydrolysis of the C(=O)-N bond | 1.2 | -0.4 |
| CC(=O)NC1CCCC(F)O1 + ClCl (chlorine) → CC(=O)NC1(Cl)CCCC(F)O1 + Cl (hydrogen chloride) | chlorination of a saturated carbon | -28.8 | -28.3 |